Geometry, computed (gas phase, Å, at the energy minimum)

CC(=O)Cc1ccnc(-c2cccs2)n1, C11H10N2OS

Rotational constants (GHz): 1.041, 0.331, 0.265

25
CC(=O)Cc1ccnc(-c2cccs2)n1 C11H10N2OS
C -0.974 -1.257 -2.896
C 0.506 -1.056 -3.055
O 1.004 -0.572 -4.045
C 1.380 -1.475 -1.875
C 1.370 -0.390 -0.835
C 2.336 0.609 -0.813
C 2.213 1.575 0.175
N 1.226 1.574 1.068
C 0.341 0.577 0.956
C -0.759 0.550 1.914
C -0.996 1.424 2.944
C -2.164 1.095 3.675
C -2.787 -0.019 3.179
S -1.962 -0.675 1.834
N 0.367 -0.404 0.045
H -1.185 -2.327 -2.878
H -1.303 -0.853 -1.938
H -1.505 -0.792 -3.720
H 2.388 -1.635 -2.249
H 0.989 -2.387 -1.426
H 3.142 0.631 -1.531
H 2.932 2.381 0.257
H -0.346 2.260 3.150
H -2.526 1.652 4.524
H -3.688 -0.486 3.539

O=C(Nc1ccccc1)c1ccc2ncccc2c1, C16H12N2O

Rotational constants (GHz): 1.533, 0.148, 0.137

31
O=C(Nc1ccccc1)c1ccc2ncccc2c1 C16H12N2O
O 1.062 -1.481 0.964
C 0.205 -0.774 0.468
N -1.097 -0.740 0.886
C -1.698 -1.474 1.924
C -2.971 -1.069 2.330
C -3.642 -1.758 3.328
C -3.050 -2.861 3.935
C -1.783 -3.259 3.529
C -1.096 -2.578 2.528
C 0.514 0.160 -0.661
C -0.458 0.588 -1.601
C -0.122 1.447 -2.614
C 1.204 1.926 -2.736
N 1.484 2.787 -3.756
C 2.721 3.215 -3.857
C 3.771 2.841 -2.985
C 3.500 1.978 -1.960
C 2.181 1.489 -1.808
C 1.811 0.596 -0.779
H -1.670 -0.017 0.488
H -3.434 -0.209 1.861
H -4.627 -1.431 3.632
H -3.570 -3.400 4.713
H -1.313 -4.115 3.992
H -0.112 -2.886 2.222
H -1.469 0.206 -1.549
H -0.846 1.771 -3.346
H 2.924 3.898 -4.673
H 4.762 3.240 -3.140
H 4.269 1.664 -1.267
H 2.550 0.244 -0.071

CC(C)CC(=O)COC(F)(F)F, C7H11F3O2

Rotational constants (GHz): 1.764, 0.396, 0.361

23
CC(C)CC(=O)COC(F)(F)F C7H11F3O2
C 1.952 1.748 -0.240
C 0.451 1.777 -0.500
C -0.203 2.933 0.245
C -0.200 0.462 -0.092
C 0.149 -0.698 -0.983
O 0.759 -0.596 -2.022
C -0.270 -2.093 -0.552
O -1.257 -2.009 0.481
C -1.502 -3.160 1.120
F -2.466 -2.953 1.995
F -1.883 -4.135 0.289
F -0.428 -3.615 1.777
H 2.415 2.681 -0.559
H 2.433 0.933 -0.777
H 2.149 1.627 0.827
H 0.290 1.909 -1.572
H -0.077 2.818 1.323
H 0.247 3.882 -0.043
H -1.272 2.988 0.036
H -1.292 0.541 -0.096
H 0.057 0.198 0.939
H 0.617 -2.611 -0.184
H -0.666 -2.626 -1.413

FC1CCN(C2CC2)CC1, C8H14FN

Rotational constants (GHz): 3.084, 0.800, 0.721

24
FC1CCN(C2CC2)CC1 C8H14FN
F 0.277 -2.588 1.739
C -0.864 -1.801 1.535
C -0.574 -0.404 2.037
C 0.467 0.284 1.169
N 0.034 0.304 -0.225
C 0.961 1.042 -1.031
C 0.433 1.690 -2.273
C 0.804 2.530 -1.076
C -0.119 -1.056 -0.733
C -1.183 -1.801 0.055
H -1.663 -2.270 2.110
H -0.235 -0.454 3.072
H -1.504 0.168 2.010
H 1.433 -0.234 1.273
H 0.608 1.314 1.494
H 1.978 0.652 -1.071
H -0.620 1.559 -2.468
H 1.071 1.727 -3.142
H 1.694 3.136 -1.134
H -0.009 2.942 -0.499
H -0.402 -0.994 -1.783
H 0.833 -1.606 -0.676
H -2.148 -1.310 -0.085
H -1.269 -2.829 -0.297